Calculated positions (Å), a relaxed molecule. Atoms in the order of the SMILES, hydrogens last

## CO/C=C/O

Bonds of each atom but hydrogen, with their lengths:
C1: O2 1.411, H6 1.085, H7 1.093, H8 1.093
O2: C1 1.411, C3 1.362
C3: O2 1.362, C4 1.335, H9 1.081
C4: C3 1.335, O5 1.373, H10 1.076
O5: C4 1.373, H11 0.960

Double bond: C3=C4

{"atoms": ["C", "O", "C", "C", "O", "H", "H", "H", "H", "H", "H"],
 "positions": [[1.163, 0.698, -1.032], [0.884, -0.661, -0.774], [-0.121, -0.885, 0.118], [-0.852, 0.035, 0.752], [-1.854, -0.26, 1.643], [1.98, 0.717, -1.746], [0.291, 1.201, -1.459], [1.462, 1.215, -0.117], [-0.279, -1.943, 0.276], [-0.729, 1.097, 0.628], [-1.942, -1.214, 1.711]]}